Reaction thermochemistry, calculated (isolated molecules, 298.15 K, ±4 kJ/mol)

reaction	heat of reaction (kJ/mol)	ΔG (kJ/mol)
CCNC(=O)c1cccc(C=O)c1 + ClCl ⇌ CCNC(=O)c1cc(C=O)ccc1Cl + Cl	-111	-108
CCNC(=O)c1cccc(CC)c1 + O[N+](=O)[O-] ⇌ CCNC(=O)c1cccc(CC)c1[N+](=O)[O-] + O	-107	-100
CCNC(=O)c1cccc(CN)c1 + ClCl ⇌ CC(Cl)NC(=O)c1cccc(CN)c1 + Cl	-133	-129
CCNC(=O)c1cccc(CO)c1 + O[N+](=O)[O-] ⇌ CCNC(=O)c1ccc([N+](=O)[O-])c(CO)c1 + O	-120	-111